**Heats of reaction (calculated, gas phase, 298.15 K, ±0.03 eV)**

{"reaction": "CN(C)C1COOO1 + ClCl → CN(C)C1(Cl)COOO1 + Cl", "delta_h_ev": -1.296}
{"reaction": "CN(C)C1COOO1 + ClCl → CN(C)C1OOOC1Cl + Cl", "delta_h_ev": -1.288}
{"reaction": "C#Cc1cccc(NCC=C)c1 + ClCl → C#Cc1cccc(NCC=C)c1Cl + Cl", "delta_h_ev": -1.289}
{"reaction": "C#Cc1cccc(NCC=C)c1 + C → C#Cc1cccc(NCC)c1 + C=C", "delta_h_ev": 0.191}
{"reaction": "C#Cc1cccc(NCC=C)c1 + Cl → C#Cc1cccc(NCCCCl)c1", "delta_h_ev": -0.697}
{"reaction": "C#Cc1cccc(NCC=C)c1 + Br → C#Cc1cccc(NCC(C)Br)c1", "delta_h_ev": -0.906}
{"reaction": "CN(C)CC(S)C(=O)NCc1ccccc1 + C → CC(S)C(=O)NCc1ccccc1 + CN(C)C", "delta_h_ev": 0.267}
{"reaction": "CN(C)CC(S)C(=O)NCc1ccccc1 + C → CC(=O)NCc1ccccc1 + CN(C)CCS", "delta_h_ev": 0.262}
{"reaction": "CN(C)CC(S)C(=O)NCc1ccccc1 + ClCl → CN(C)CC(S)(Cl)C(=O)NCc1ccccc1 + Cl", "delta_h_ev": -1.126}
{"reaction": "CN(C)CC(S)C(=O)NCc1ccccc1 + ClCl → CN(C)CC(S)C(=O)NCc1cccc(Cl)c1 + Cl", "delta_h_ev": -1.239}
{"reaction": "NC(=O)CBC1CCC1 + [H][H] → CCC(C)BCC(N)=O", "delta_h_ev": -1.479}
{"reaction": "NC(=O)CBC1CCC1 + [H][H] → CCCCBCC(N)=O", "delta_h_ev": -1.514}
{"reaction": "NC(=O)CBC1CCC1 + O → N + O=C(O)CBC1CCC1", "delta_h_ev": 0.038}
{"reaction": "NC(=O)CBC1CCC1 + C → CBC1CCC1 + CC(N)=O", "delta_h_ev": 0.142}